# Deprotonation enthalpy by substituent, calculated (gas phase, 298.15 K, machine-learned potential, ±2 kJ/mol)

substituent: molecule; product; deprotonation enthalpy (kJ/mol)
acetoxy: C=CCC(=O)OCOC(C)=O; C=C[CH-]C(=O)OCOC(C)=O; 1456.1
methoxycarbonyl: C=CCC(=O)OCC(=O)OC; C=C[CH-]C(=O)OCC(=O)OC; 1467.9
methylthio: C=CCC(=O)OCSC; C=C[CH-]C(=O)OCSC; 1460.7
tert-butyl: C=CCC(=O)OCC(C)(C)C; C=C[CH-]C(=O)OCC(C)(C)C; 1480.4
H: C=CCC(=O)OC; C=C[CH-]C(=O)OC; 1489.3
cyano: C=CCC(=O)OCC#N; C=C[CH-]C(=O)OCC#N; 1438.1
methylsulfonyl: C=CCC(=O)OCS(C)(=O)=O; C=C[CH-]C(=O)OCS(C)(=O)=O; 1416.8
formyl: C=CCC(=O)OCC=O; C=C[CH-]C(=O)OCC=O; 1449.8
silyl: C=CCC(=O)OC[SiH3]; C=C[CH-]C(=O)OC[SiH3]; 1474.6
cyclopropyl: C=CCC(=O)OCC1CC1; C=C[CH-]C(=O)OCC1CC1; 1485.5
ethyl: C=CCC(=O)OCCC; C=C[CH-]C(=O)OCCC; 1486.8
carbamoyl: C=CCC(=O)OCC(N)=O; C=C[CH-]C(=O)OCC(N)=O; 1436.6
hydroxy: C=CCC(=O)OCO; C=C[CH-]C(=O)OCO; 1456.0
fluoro: C=CCC(=O)OCF; C=C[CH-]C(=O)OCF; 1454.0
methoxy: C=CCC(=O)OCOC; C=C[CH-]C(=O)OCOC; 1465.3
4-aminophenyl: C=CCC(=O)OCc1ccc(N)cc1; C=C[CH-]C(=O)OCc1ccc(N)cc1; 1480.8
aminomethyl: C=CCC(=O)OCCN; C=C[CH-]C(=O)OCCN; 1477.4
vinyl: C=CCOC(=O)CC=C; C=C[CH-]C(=O)OCC=C; 1479.9
isopropyl: C=CCC(=O)OCC(C)C; C=C[CH-]C(=O)OCC(C)C; 1482.4
amino: C=CCC(=O)OCN; C=C[CH-]C(=O)OCN; 1475.2
acetamido: C=CCC(=O)OCNC(C)=O; C=C[CH-]C(=O)OCNC(C)=O; 1450.3
hydroxymethyl: C=CCC(=O)OCCO; C=C[CH-]C(=O)OCCO; 1448.1
benzyl: C=CCC(=O)OCCc1ccccc1; C=C[CH-]C(=O)OCCc1ccccc1; 1472.0
dimethylamino: C=CCC(=O)OCN(C)C; C=C[CH-]C(=O)OCN(C)C; 1485.4
trifluoromethyl: C=CCC(=O)OCC(F)(F)F; C=C[CH-]C(=O)OCC(F)(F)F; 1449.2
chloro: C=CCC(=O)OCCl; C=C[CH-]C(=O)OCCl; 1444.8
methyl: C=CCC(=O)OCC; C=C[CH-]C(=O)OCC; 1488.0
bromo: C=CCC(=O)OCBr; C=C[CH-]C(=O)OCBr; 1437.3
mercapto: C=CCC(=O)OCS; C=C[CH-]C(=O)OCS; 1459.6
acetyl: C=CCC(=O)OCC(C)=O; C=C[CH-]C(=O)OCC(C)=O; 1451.1
ethynyl: C#CCOC(=O)CC=C; C#CCOC(=O)[CH-]C=C; 1470.2
carboxy: C=CCC(=O)OCC(=O)O; C=C[CH-]C(=O)OCC(=O)O; 1408.1
phenyl: C=CCC(=O)OCc1ccccc1; C=C[CH-]C(=O)OCc1ccccc1; 1473.5
dihydroxyboryl: C=CCC(=O)OCB(O)O; C=C[CH-]C(=O)OCB(O)O; 1455.1
nitro: C=CCC(=O)OC[N+](=O)[O-]; C=C[CH-]C(=O)OC[N+](=O)[O-]; 1429.8